Computed enthalpies of isomers (gas phase, 298.15 K)

C5H10ClNO (±0.18 kcal/mol)

isomer: enthalpy above the lowest of these (kcal/mol)
CN(/C=C/CCl)CO: 0.0
CN(/C=C\CCl)CO: 3.6

C8H13FO (±0.2 kcal/mol)

CC[C@H]1CCC(=O)[C@H](F)C1: 0.0
CC[C@H]1CCC(=O)[C@@H](F)C1: 0.4

C10H19NO3S2 (±0.3 kcal/mol)

NS(=O)(=O)CO[C@H]1C[C@H]2CCCC[C@@H]2CS1: 0.0
NS(=O)(=O)CO[C@H]1C[C@@H]2CCCC[C@@H]2CS1: 0.8
NS(=O)(=O)CO[C@H]1C[C@@H]2CCCC[C@H]2CS1: 2.3
NS(=O)(=O)CO[C@H]1C[C@H]2CCCC[C@H]2CS1: 2.6

C16H24N2 (±0.8 kcal/mol)

c1ccc(NC[C@H]2C[C@H]3CCCC[C@@H]3CN2)cc1: 0.0
Cc1ncccc1NCC1C[C@H]2CCCC[C@@H]2C1: 0.4
C[C@H](c1cccnc1)[C@H]1CC[C@H]2[C@@H](CC[C@@H]2N)C1: 1.3
c1ccc(NC[C@H]2CC[C@@H]3CNCC[C@H]3C2)cc1: 3.1
c1cc(CCC[C@@H]2C[C@@H]3CCNC[C@@H]3C2)ccn1: 9.5
C[C@H](c1cccc2c1NCCCC2)[C@H]1CCNC1: 11.0
CN(Cc1ccccc1)[C@H]1CN[C@H]2CCCC[C@@H]12: 17.0
CC(C)[C@H]1C[C@H]2CCCCC[C@H]2c2cnncc21: 21.0
c1ccc(NNC[C@]23CCCC[C@H]2CCC3)cc1: 25.3
CC(C)(C)[C@H]1CCCC[C@H]1/N=N/c1ccccc1: 25.6
c1cnc2c(n1)C[C@H]2CCCC1CCCCCC1: 37.4

C16H21N3O2 (±0.3 kcal/mol)

C[C@]1(NC(=O)[C@@H]2CCCC[C@H]2C=O)Cc2ccnnc2C1: 0.0
C[C@]1(NC(=O)[C@@H]2CCCC[C@@H]2C=O)Cc2ccnnc2C1: 2.4
C[C@]1(NC(=O)[C@H]2CCCC[C@@H]2C=O)Cc2ccnnc2C1: 2.5
C[C@]1(NC(=O)[C@H]2CCCC[C@H]2C=O)Cc2ccnnc2C1: 3.0

C9H14 (±0.19 kcal/mol)

C/C(=C\C1CC1)C1CC1: 0.0
C/C(=C/C1CC1)C1CC1: 0.5

C8H14O4 (±0.2 kcal/mol)

C=C(C)[C@H](O)[C@@H](O)COC(C)=O: 0.0
C=C(C)[C@H](O)[C@H](O)COC(C)=O: 0.3

C10H12O (±0.2 kcal/mol)

C=C[C@@H]1C=C[C@H]([C@H]2CO2)C=C1: 0.0
C=C[C@@H]1C=C[C@@H]([C@H]2CO2)C=C1: 0.0